## Computed isomers (gas phase, 298.15 K)

### C6H8O4 (±0.2 kcal/mol)

isomer	enthalpy above the lowest of these (kcal/mol)
O=C/C=C(\O)CCC(=O)O	0.0
O=C/C=C(/O)CCC(=O)O	7.1

### C7H7F2NO2 (±0.5 kcal/mol)

isomer	enthalpy above the lowest of these (kcal/mol)
N#CC[C@H]1C(=O)OC[C@@H]1C(F)F	0.0
N#CCCC(=O)/C=C(\O)C(F)F	12.7
N#CCCC(=O)C(=O)CC(F)F	14.3
C#CCCC(=O)O/N=C/C(F)F	79.4

### C15H10O2 (±0.7 kcal/mol)

isomer	enthalpy above the lowest of these (kcal/mol)
O=c1cc(-c2ccccc2)oc2ccccc12	0.0
O=Cc1ccc2cc(-c3ccccc3)oc2c1	3.4
O=Cc1cc2ccc(-c3ccccc3)cc2o1	7.9

### C12H14 (±0.5 kcal/mol)

isomer	enthalpy above the lowest of these (kcal/mol)
C=C(C)/C=C/Cc1ccccc1	0.0
C=CC/C=C/Cc1ccccc1	7.3
C(=C\C1CCC1)/c1ccccc1	8.4
CC#CCCc1ccc(C)cc1	12.6
CCC#CCCc1ccccc1	15.1
C#CCCCc1ccc(C)cc1	15.5

### C3H3F2N3 (±0.4 kcal/mol)

isomer	enthalpy above the lowest of these (kcal/mol)
FC(F)n1cncn1	0.0
FC(F)n1ccnn1	16.3

### C9H14O2 (±0.2 kcal/mol)

isomer	enthalpy above the lowest of these (kcal/mol)
CC(=O)[C@H]1CCC[C@]1(C)C=O	0.0
CC(=O)[C@H]1CCC[C@@]1(C)C=O	0.7

### C9H15NS (±0.2 kcal/mol)

isomer	enthalpy above the lowest of these (kcal/mol)
C1C[C@H]2CN[C@@H]3SCC[C@]23C1	0.0
C1C[C@H]2CN[C@H]3SCC[C@@]23C1	11.6
C1C[C@H]2CN[C@H]3SCC[C@]23C1	12.5
C1C[C@H]2CN[C@@H]3SCC[C@@]23C1	49.4

### C8H13FS (±0.2 kcal/mol)

isomer	enthalpy above the lowest of these (kcal/mol)
C=C[C@]1(F)CCC[C@H](S)C1	0.0
C=C[C@]1(F)CCC[C@@H](S)C1	1.7